Conformers (calculated, isolated molecules, atoms numbered as in the SMILES, hydrogens last, ±0.1 kcal/mol):

Nc1c(CC(=O)c2nnco2)cccc1C(F)(F)F

conformer: shape, relative energy (kcal/mol)
- 1: H20-N1-C2-C3 -34°; C2-C3-C4-C5 77°; C3-C4-C5-O6 -91°; C4-C5-C7-N8 9°; C14-C15-C16-F17 -1°; hydrogen bond N1-H···O6 2.10 Å, 0.00
- 2: H20-N1-C2-C3 170°; C2-C3-C4-C5 -77°; C3-C4-C5-O6 90°; C4-C5-C7-N8 -7°; C14-C15-C16-F17 120°; hydrogen bond N1-H···O6 2.09 Å, 0.00
- 3: H20-N1-C2-C3 44°; C2-C3-C4-C5 -109°; C3-C4-C5-O6 -97°; C4-C5-C7-N8 10°; C14-C15-C16-F17 -118°; hydrogen bond N1-H···N8 2.10 Å, 0.40
- 4: H20-N1-C2-C3 43°; C2-C3-C4-C5 -108°; C3-C4-C5-O6 -95°; C4-C5-C7-N8 9°; C14-C15-C16-F17 -119°; hydrogen bond N1-H···N8 2.09 Å, 0.41

Nc1c(Cl)ccc(S(N)(=O)=O)c1N

- 1: H14-N1-C2-C3 7°; C6-C7-S8-N9 -109°; C7-S8-N9-H18 67°; C7-C12-N13-H20 30°; hydrogen bond N13-H···O11 2.03 Å, 0.00
- 2: H14-N1-C2-C3 9°; C6-C7-S8-N9 -106°; C7-S8-N9-H18 99°; C7-C12-N13-H20 151°; hydrogen bond N13-H···O10 2.03 Å, 0.97
- 3: H14-N1-C2-C3 -14°; C6-C7-S8-N9 -105°; C7-S8-N9-H18 88°; C7-C12-N13-H20 -138°; hydrogen bond N13-H···O10 2.09 Å, 1.69
- 4: H14-N1-C2-C3 136°; C6-C7-S8-N9 50°; C7-S8-N9-H18 95°; C7-C12-N13-H20 14°; hydrogen bond N13-H···O10 1.92 Å, 2.65

Nc1c(Cl)cccc1OC(=O)[C@H]1O[C@H](Cl)CC[C@@H]1F

- 1: H20-N1-C2-C3 -20°; C7-C8-O9-C10 -95°; C8-O9-C10-O11 5°; O9-C10-C12-O13 -85°; C10 on C12 equatorial; Cl15 on C14 axial; F19 on C18 equatorial, 0.00
- 2: H20-N1-C2-C3 165°; C7-C8-O9-C10 -83°; C8-O9-C10-O11 13°; O9-C10-C12-O13 72°, 2.52
- 3: H20-N1-C2-C3 18°; C7-C8-O9-C10 103°; C8-O9-C10-O11 175°; O9-C10-C12-O13 135°; C10 on C12 equatorial; Cl15 on C14 axial; F19 on C18 equatorial, 2.78
- 4: H20-N1-C2-C3 138°; C7-C8-O9-C10 -119°; C8-O9-C10-O11 -8°; O9-C10-C12-O13 160°; hydrogen bond N1-H···O11 2.13 Å, 3.68
- 5: H20-N1-C2-C3 7°; C7-C8-O9-C10 -121°; C8-O9-C10-O11 -1°; O9-C10-C12-O13 -42°; hydrogen bond N1-H···O11 2.13 Å, 3.72

Nc1c(Cl)cccc1OC(=O)[C@H]1O[C@@H](Cl)CC[C@H]1F

- 1: H20-N1-C2-C3 163°; C7-C8-O9-C10 -89°; C8-O9-C10-O11 3°; O9-C10-C12-O13 -13°; C10 on C12 equatorial; Cl15 on C14 equatorial; F19 on C18 axial, 0.00
- 2: H20-N1-C2-C3 -158°; C7-C8-O9-C10 91°; C8-O9-C10-O11 -3°; O9-C10-C12-O13 -178°; C10 on C12 equatorial; Cl15 on C14 equatorial; F19 on C18 axial, 0.17
- 3: H20-N1-C2-C3 158°; C7-C8-O9-C10 -57°; C8-O9-C10-O11 4°; O9-C10-C12-O13 61°; C10 on C12 axial; Cl15 on C14 axial; F19 on C18 equatorial, 0.39
- 4: H20-N1-C2-C3 164°; C7-C8-O9-C10 -53°; C8-O9-C10-O11 2°; O9-C10-C12-O13 -116°; C10 on C12 axial; Cl15 on C14 axial; F19 on C18 equatorial, 1.09

Nc1c(Cl)cccc1OC(=O)[C@H]1O[C@@H](Cl)CC[C@@H]1F

- 1: H20-N1-C2-C3 23°; C7-C8-O9-C10 -53°; C8-O9-C10-O11 3°; O9-C10-C12-O13 50°; C10 on C12 axial; Cl15 on C14 axial; F19 on C18 axial, 0.00
- 2: H20-N1-C2-C3 -25°; C7-C8-O9-C10 -61°; C8-O9-C10-O11 -3°; O9-C10-C12-O13 48°; C10 on C12 axial; Cl15 on C14 axial; F19 on C18 axial, 0.75
- 3: H20-N1-C2-C3 21°; C7-C8-O9-C10 81°; C8-O9-C10-O11 1°; O9-C10-C12-O13 49°; C10 on C12 axial; Cl15 on C14 axial; F19 on C18 axial, 1.11
- 4: H20-N1-C2-C3 -20°; C7-C8-O9-C10 -99°; C8-O9-C10-O11 14°; O9-C10-C12-O13 70°; C10 on C12 equatorial; Cl15 on C14 equatorial; F19 on C18 equatorial, 3.44
- 5: H20-N1-C2-C3 24°; C7-C8-O9-C10 -89°; C8-O9-C10-O11 -5°; O9-C10-C12-O13 -132°; C10 on C12 axial; Cl15 on C14 axial; F19 on C18 axial, 3.72

Nc1c(Cl)noc1/C(Cl)=N/O

- 1: H12-N1-C2-C3 163°; O6-C7-C8-Cl9 3°; C8-N10-O11-H14 179°, 0.00
- 2: H12-N1-C2-C3 166°; O6-C7-C8-Cl9 1°; C8-N10-O11-H14 0°, 0.96
- 3: H12-N1-C2-C3 28°; O6-C7-C8-Cl9 -177°; C8-N10-O11-H14 180°, 2.29
- 4: H12-N1-C2-C3 -25°; O6-C7-C8-Cl9 178°; C8-N10-O11-H14 0°, 5.42